Deprotonation enthalpies, calculated (gas phase, 298.15 K, from a machine-learned potential, ±0.02 eV):

C#CCC(C)(C)S

ion formed: atom | deprotonation enthalpy (eV)
C#CCC(C)(C)[S-]: S | 15.101
[C-]#CCC(C)(C)S: C | 16.155

O=CCSCCCO

O=C[CH-]SCCCO: C | 14.812
O=CCSCCC[O-]: O | 16.020

SCNCC1CC1

[S-]CNCC1CC1: S | 15.204

COS(=O)(=O)OCC=O

COS(=O)(=O)O[CH-]C=O: C | 14.807